# Calculated bond dissociation enthalpies (gas phase, 298.15 K, some bonds left out, machine-learned potential, ±2 kJ/mol)

## CC(C)(C)c1nc(CO)cs1

| bond | radicals formed | bond dissociation enthalpy (kJ/mol) |
| --- | --- | --- |
| C-C | [CH3] + C[C](C)c1nc(CO)cs1 | 306 |
| C-H | CC(C)(C)c1nc([CH]O)cs1 + [H] | 342 |
| C-O | [CH2]c1csc(C(C)(C)C)n1 + [OH] | 344 |
| C-C | C[C](C)C + OCc1cs[c]n1 | 426 |
| C-C | CC(C)(C)c1n[c]cs1 + [CH2]O | 428 |
| C-H | [CH2]C(C)(C)c1nc(CO)cs1 + [H] | 429 |
| O-H | CC(C)(C)c1nc(C[O])cs1 + [H] | 440 |
| C-H | CC(C)(C)c1nc(CO)[c]s1 + [H] | 496 |

## CC(C)(C)c1nc(Cc2ccccc2)cs1

| bond | radicals formed | bond dissociation enthalpy (kJ/mol) |
| --- | --- | --- |
| C-C | [CH3] + C[C](C)c1nc(Cc2ccccc2)cs1 | 308 |
| C-H | CC(C)(C)c1nc([CH]c2ccccc2)cs1 + [H] | 339 |
| C-C | [CH2]c1csc(C(C)(C)C)n1 + [c]1ccccc1 | 382 |
| C-C | CC(C)(C)c1n[c]cs1 + [CH2]c1ccccc1 | 393 |
| C-C | C[C](C)C + [c]1nc(Cc2ccccc2)cs1 | 422 |
| C-H | [CH2]C(C)(C)c1nc(Cc2ccccc2)cs1 + [H] | 429 |
| C-H | CC(C)(C)c1nc(Cc2[c]cccc2)cs1 + [H] | 469 |
| C-H | CC(C)(C)c1nc(Cc2c[c]ccc2)cs1 + [H] | 470 |
| C-H | CC(C)(C)c1nc(Cc2cc[c]cc2)cs1 + [H] | 472 |
| C-H | CC(C)(C)c1nc(Cc2ccccc2)[c]s1 + [H] | 495 |

## CC(C)(C)c1nc(O)cs1

| bond | radicals formed | bond dissociation enthalpy (kJ/mol) |
| --- | --- | --- |
| C-C | [CH3] + C[C](C)c1nc(O)cs1 | 298 |
| O-H | CC(C)(C)c1nc([O])cs1 + [H] | 347 |
| C-C | C[C](C)C + Oc1cs[c]n1 | 428 |
| C-H | [CH2]C(C)(C)c1nc(O)cs1 + [H] | 432 |
| C-O | CC(C)(C)c1n[c]cs1 + [OH] | 479 |
| C-H | CC(C)(C)c1nc(O)[c]s1 + [H] | 503 |

## CC(C)(C)c1nc(S(C)(=O)=O)cs1

| bond | radicals formed | bond dissociation enthalpy (kJ/mol) |
| --- | --- | --- |
| C-S | CC(C)(C)c1nc([S](=O)=O)cs1 + [CH3] | 307 |
| C-C | [CH3] + C[C](C)c1nc(S(C)(=O)=O)cs1 | 310 |
| C-S | CC(C)(C)c1n[c]cs1 + C[S](=O)=O | 348 |
| C-H | [CH2]C(C)(C)c1nc(S(C)(=O)=O)cs1 + [H] | 428 |
| C-C | C[C](C)C + CS(=O)(=O)c1cs[c]n1 | 434 |
| C-H | [CH2]S(=O)(=O)c1csc(C(C)(C)C)n1 + [H] | 438 |
| C-H | CC(C)(C)c1nc(S(C)(=O)=O)[c]s1 + [H] | 506 |

## CC(C)(C)c1nc(S)cs1

| bond | radicals formed | bond dissociation enthalpy (kJ/mol) |
| --- | --- | --- |
| C-C | [CH3] + C[C](C)c1nc(S)cs1 | 303 |
| S-H | CC(C)(C)c1nc([S])cs1 + [H] | 331 |
| C-S | CC(C)(C)c1n[c]cs1 + [SH] | 372 |
| C-H | [CH2]C(C)(C)c1nc(S)cs1 + [H] | 429 |
| C-H | CC(C)(C)c1nc(S)[c]s1 + [H] | 498 |

## CC(C)c1csc(Br)n1

| bond | radicals formed | bond dissociation enthalpy (kJ/mol) |
| --- | --- | --- |
| C-C | [CH3] + C[CH]c1csc(Br)n1 | 324 |
| C-Br | CC(C)c1cs[c]n1 + [Br] | 328 |
| C-H | C[C](C)c1csc(Br)n1 + [H] | 360 |
| C-H | [CH2]C(C)c1csc(Br)n1 + [H] | 430 |
| C-C | C[CH]C + Brc1n[c]cs1 | 442 |
| C-H | CC(C)c1[c]sc(Br)n1 + [H] | 495 |